Distorted molecules: computed positions (Å) and forces (kJ/mol/Å, ±0.9); atoms in the order of the SMILES, hydrogens last

COC(=O)c1nccc(C2CCC2)n1

Energy above the relaxed shape: 236.9 kJ/mol

| atom | x (Å) | y (Å) | z (Å) | Fx (kJ/mol/Å) | Fy (kJ/mol/Å) | Fz (kJ/mol/Å) |
| --- | --- | --- | --- | --- | --- | --- |
| C1 | 2.490 | -2.284 | 3.480 | 59.4 | -32.6 | 119.2 |
| O2 | 2.041 | -2.185 | 2.117 | 380.1 | -422.5 | 271.4 |
| C3 | 1.301 | -1.228 | 1.963 | -344.9 | 505.0 | -434.1 |
| O4 | 0.920 | -0.331 | 2.660 | 10.6 | -14.8 | 167.5 |
| C5 | 0.958 | -1.131 | 0.490 | -352.5 | 149.5 | -438.2 |
| N6 | 1.343 | -2.079 | -0.428 | 184.6 | -34.5 | 499.2 |
| C7 | 0.983 | -2.055 | -1.639 | -201.6 | 227.1 | -283.6 |
| C8 | 0.130 | -0.964 | -2.039 | 195.5 | -436.4 | -460.2 |
| C9 | -0.256 | -0.036 | -1.212 | -217.5 | 296.2 | 184.4 |
| C10 | -1.160 | 1.130 | -1.524 | 94.6 | -31.0 | -286.3 |
| C11 | -2.394 | 1.416 | -0.729 | -334.9 | -431.3 | 119.6 |
| C12 | -2.180 | 2.850 | -0.810 | 243.7 | -58.6 | -93.9 |
| C13 | -0.693 | 2.542 | -1.132 | 3.8 | -44.3 | 107.1 |
| N14 | 0.042 | -0.072 | 0.051 | 369.7 | -276.9 | 447.8 |
| H15 | 3.046 | -1.386 | 3.834 | -71.6 | -39.8 | -55.3 |
| H16 | 3.182 | -3.122 | 3.562 | -25.0 | -2.0 | -36.9 |
| H17 | 1.616 | -2.473 | 4.119 | 38.1 | 22.5 | -15.5 |
| H18 | 1.341 | -2.800 | -2.389 | -32.6 | 50.0 | 85.2 |
| H19 | -0.143 | -0.959 | -3.100 | -9.6 | 23.4 | 39.9 |
| H20 | -1.355 | 1.106 | -2.637 | -10.4 | 6.1 | 98.5 |
| H21 | -3.401 | 0.899 | -1.084 | 176.5 | 128.3 | 33.4 |
| H22 | -2.298 | 0.995 | 0.294 | 29.9 | 44.0 | -41.6 |
| H23 | -2.382 | 3.480 | -0.062 | -62.0 | 188.8 | 330.6 |
| H24 | -2.681 | 3.252 | -1.594 | -114.6 | 106.9 | -276.2 |
| H25 | -0.066 | 2.428 | -0.243 | -39.7 | 16.7 | 22.4 |
| H26 | -0.130 | 3.132 | -1.803 | 30.3 | 60.4 | -104.8 |

CC(C)C=C=C[N+](=O)[O-]

Energy above the relaxed shape: 24.9 kJ/mol

| atom | x (Å) | y (Å) | z (Å) | Fx (kJ/mol/Å) | Fy (kJ/mol/Å) | Fz (kJ/mol/Å) |
| --- | --- | --- | --- | --- | --- | --- |
| C1 | 0.674 | -1.407 | -0.668 | 34.7 | -199.0 | 223.6 |
| C2 | -0.522 | -1.285 | 0.261 | 5.8 | 106.4 | -30.6 |
| C3 | -1.839 | -1.302 | -0.512 | 76.7 | -32.9 | -104.2 |
| C4 | -0.455 | 0.000 | 1.073 | -211.2 | -98.0 | 75.9 |
| C5 | 0.429 | 0.922 | 0.976 | 17.8 | 23.1 | -28.2 |
| C6 | 1.327 | 1.835 | 0.822 | 131.0 | 54.9 | 62.9 |
| N7 | 1.195 | 2.892 | -0.173 | 158.2 | -45.8 | 133.1 |
| O8 | 2.118 | 3.703 | -0.202 | -29.9 | 5.3 | -16.7 |
| O9 | 0.237 | 2.851 | -0.875 | -158.4 | 45.3 | -150.6 |
| H10 | 1.617 | -1.389 | -0.090 | -39.7 | -15.1 | -24.6 |
| H11 | 0.706 | -0.614 | -1.308 | -0.9 | 202.2 | -185.3 |
| H12 | 0.616 | -2.342 | -1.217 | 8.3 | -4.4 | -13.8 |
| H13 | -0.551 | -2.087 | 0.973 | 11.1 | -55.6 | 35.5 |
| H14 | -1.915 | -0.485 | -1.229 | 19.3 | 17.9 | 9.2 |
| H15 | -2.676 | -1.238 | 0.131 | -87.2 | -4.8 | 68.4 |
| H16 | -1.899 | -2.219 | -1.112 | -8.0 | 8.6 | 29.1 |
| H17 | -1.318 | 0.173 | 1.774 | 89.9 | -14.3 | -64.0 |
| H18 | 2.235 | 1.911 | 1.412 | -17.6 | 6.4 | -19.7 |

CP(C)C(=O)CCC(=O)CCl

Energy above the relaxed shape: 426.9 kJ/mol

| atom | x (Å) | y (Å) | z (Å) | Fx (kJ/mol/Å) | Fy (kJ/mol/Å) | Fz (kJ/mol/Å) |
| --- | --- | --- | --- | --- | --- | --- |
| C1 | -1.134 | 2.651 | -1.598 | 103.7 | 183.9 | -135.5 |
| P2 | -1.968 | 1.203 | -1.081 | -14.7 | -275.2 | 44.9 |
| C3 | -2.200 | 1.562 | 0.660 | -853.5 | -172.2 | -114.5 |
| C4 | -0.488 | 0.047 | -0.670 | 307.9 | -121.3 | 41.0 |
| O5 | 0.663 | 0.078 | -1.159 | -232.2 | 110.7 | -20.8 |
| C6 | -0.584 | -1.163 | 0.390 | -499.4 | 55.3 | -840.9 |
| C7 | 0.518 | -2.006 | 0.329 | 536.8 | -195.8 | 224.5 |
| C8 | 1.856 | -1.077 | 0.889 | -323.5 | -791.6 | -498.2 |
| O9 | 1.450 | -0.396 | 1.679 | -75.9 | 689.5 | 658.0 |
| C10 | 3.198 | -1.408 | 0.455 | 68.2 | 215.5 | -267.2 |
| Cl11 | 3.543 | -3.114 | 0.321 | 6.6 | 7.4 | 18.1 |
| H12 | -0.316 | 2.788 | -0.822 | -72.2 | 59.6 | -128.9 |
| H13 | -1.906 | 3.548 | -1.686 | 175.8 | -175.3 | 28.3 |
| H14 | -0.702 | 2.408 | -2.656 | -53.0 | 74.8 | 187.8 |
| H15 | -3.038 | 2.364 | 0.678 | 158.3 | -71.3 | 12.1 |
| H16 | -2.838 | 0.715 | 1.233 | 155.5 | 137.8 | -145.5 |
| H17 | -1.457 | 1.772 | 1.233 | 470.4 | 158.6 | 318.0 |
| H18 | -1.571 | -1.727 | -0.311 | 226.1 | 108.0 | 202.3 |
| H19 | -1.064 | -0.873 | 1.193 | -168.8 | 101.7 | 426.7 |
| H20 | 0.433 | -2.889 | 1.007 | 9.6 | 77.1 | -8.2 |
| H21 | 0.915 | -2.431 | -0.538 | -52.1 | -31.0 | -199.5 |
| H22 | 3.237 | -0.888 | -0.589 | 17.6 | -115.4 | 146.6 |
| H23 | 3.824 | -0.811 | 1.082 | 109.0 | -30.5 | 50.4 |

NC/C=C(/CN)C1CC1

Energy above the relaxed shape: 123.7 kJ/mol

| atom | x (Å) | y (Å) | z (Å) | Fx (kJ/mol/Å) | Fy (kJ/mol/Å) | Fz (kJ/mol/Å) |
| --- | --- | --- | --- | --- | --- | --- |
| N1 | -1.194 | 1.885 | 1.978 | 53.8 | -9.2 | 146.0 |
| C2 | -0.760 | 1.923 | 0.593 | 31.6 | -213.6 | 35.0 |
| C3 | -1.122 | 0.513 | 0.039 | 269.1 | 399.1 | 47.5 |
| C4 | -0.221 | -0.212 | -0.554 | -48.4 | -413.8 | -197.9 |
| C5 | -0.699 | -1.573 | -1.275 | 51.0 | 116.7 | 312.8 |
| N6 | -2.097 | -1.768 | -1.312 | -80.5 | -213.7 | 124.7 |
| C7 | 1.204 | -0.111 | -0.700 | 349.8 | 103.1 | -4.2 |
| C8 | 2.119 | 0.262 | 0.483 | -503.0 | -397.3 | 121.1 |
| C9 | 2.192 | -1.174 | -0.068 | 35.9 | 246.2 | -123.5 |
| H10 | -0.667 | 1.160 | 2.529 | -67.0 | 107.8 | -90.4 |
| H11 | -1.039 | 2.782 | 2.442 | -1.9 | -36.7 | -9.7 |
| H12 | -1.271 | 2.705 | 0.080 | -67.9 | 40.8 | -38.4 |
| H13 | 0.314 | 2.127 | 0.454 | -23.7 | -22.1 | 1.4 |
| H14 | -2.092 | 0.223 | 0.078 | -267.0 | -65.3 | 11.7 |
| H15 | -0.147 | -2.413 | -0.747 | -99.4 | 74.1 | -46.2 |
| H16 | -0.305 | -1.580 | -2.229 | 77.4 | 18.4 | -206.2 |
| H17 | -2.513 | -1.932 | -0.400 | 37.4 | -11.8 | -19.0 |
| H18 | -2.703 | -1.129 | -1.744 | -5.9 | 116.0 | -94.7 |
| H19 | 1.595 | 0.329 | -1.677 | -64.8 | -78.2 | 123.6 |
| H20 | 1.563 | 0.373 | 1.453 | 68.7 | -18.2 | -101.1 |
| H21 | 2.808 | 0.933 | 0.342 | 380.8 | 313.6 | -81.4 |
| H22 | 3.107 | -1.433 | -0.636 | -86.6 | 13.0 | 33.6 |
| H23 | 1.773 | -1.933 | 0.527 | -39.2 | -69.1 | 55.5 |